# Conformers of C#CC(=O)C[Si](C)(C)C (computed, gas phase, atoms numbered as in the SMILES, hydrogens last, ±0.004 eV)

conformer	shape	ΔE (eV)
1	C2-C3-C5-Si6 -91°; C3-C5-Si6-C7 -61°	0.000
2	C2-C3-C5-Si6 180°; C3-C5-Si6-C7 180°	0.094